# Effects of one substituent, calculated (gas phase, 298.15 K, from a machine-learned potential, ±2 kJ/mol)

## Bond dissociation enthalpy

| substituent | molecule | product | bond dissociation enthalpy (kJ/mol) |
| --- | --- | --- | --- |
| methylsulfonyl | CC(=O)CC(O)CS(C)(=O)=O | CC(=O)[CH]C(O)CS(C)(=O)=O + [H] | 392 |
| isopropyl | CC(=O)CC(O)CC(C)C | CC(=O)[CH]C(O)CC(C)C + [H] | 394 |
| ethynyl | C#CCC(O)CC(C)=O | C#CCC(O)[CH]C(C)=O + [H] | 395 |
| trifluoromethyl | CC(=O)CC(O)CC(F)(F)F | CC(=O)[CH]C(O)CC(F)(F)F + [H] | 397 |
| cyano | CC(=O)CC(O)CC#N | CC(=O)[CH]C(O)CC#N + [H] | 399 |

| substituent | molecule | product | bond dissociation enthalpy (kJ/mol) |
| --- | --- | --- | --- |
| hydroxy | NC(=O)c1ccc2c(O)c[nH]c2c1 | NC(=O)c1ccc2c(c1)[N]C=C2O + [H] | 354 |
| vinyl | C=Cc1c[nH]c2cc(C(N)=O)ccc12 | C=CC1=C[N]c2cc(C(N)=O)ccc21 + [H] | 364 |
| H | NC(=O)c1ccc2cc[nH]c2c1 | NC(=O)c1ccc2c(c1)[N]C=C2 + [H] | 392 |
| nitro | NC(=O)c1ccc2c([N+](=O)[O-])c[nH]c2c1 | NC(=O)c1ccc2c(c1)[N]C=C2[N+](=O)[O-] + [H] | 405 |
| trifluoromethyl | NC(=O)c1ccc2c(C(F)(F)F)c[nH]c2c1 | NC(=O)c1ccc2c(c1)[N]C=C2C(F)(F)F + [H] | 406 |

## Proton affinity

| substituent | molecule | product | proton affinity (kJ/mol) |
| --- | --- | --- | --- |
| hydroxy | CC(=O)OCOCO | CC(=O)OC[OH+]CO | 795 |
| methylthio | CSCOCOC(C)=O | CSC[OH+]COC(C)=O | 829 |
| methyl | CCOCOC(C)=O | CC[OH+]COC(C)=O | 832 |
| benzyl | CC(=O)OCOCCc1ccccc1 | CC(=O)OC[OH+]CCc1ccccc1 | 834 |
| ethyl | CCCOCOC(C)=O | CCC[OH+]COC(C)=O | 839 |